# Conformers of N#CC[C@H]1C=COC1, computed (gas phase, atoms numbered as in the SMILES, hydrogens last, from a machine-learned potential, ±0.1 kcal/mol)

conformer: shape | relative energy (kcal/mol)
- 1: C2-C3-C4-C5 -178° | 0.00
- 2: C2-C3-C4-C5 63° | 0.35
- 3: C2-C3-C4-C5 -176° | 0.81
- 4: C2-C3-C4-C5 -59° | 1.20